Relaxed molecules, computed positions (Å). Atoms in the order of the SMILES, hydrogens last

CC(=O)/N=C\OC(F)(F)F:

Bonds of each atom but hydrogen, with their lengths:
C1: C2 1.499, H11 1.089, H12 1.085, H13 1.091
C2: C1 1.499, O3 1.201, N4 1.422
O3: C2 1.201
N4: C2 1.422, C5 1.248
C5: N4 1.248, O6 1.384, H14 1.083
O6: C5 1.384, C7 1.360
C7: O6 1.360, F8 1.328, F9 1.331, F10 1.313
F8: C7 1.328
F9: C7 1.331
F10: C7 1.313

14
CC(=O)/N=C\OC(F)(F)F
C -0.368 0.005 -2.351
C -0.986 0.750 -1.206
O -2.166 0.877 -1.019
N -0.038 1.401 -0.369
C 0.387 0.847 0.665
O -0.015 -0.428 1.024
C 0.539 -0.929 2.160
F 0.249 -0.182 3.219
F 1.865 -0.994 2.069
F 0.061 -2.139 2.338
H 0.277 0.673 -2.920
H -1.151 -0.396 -2.986
H 0.252 -0.805 -1.965
H 1.092 1.318 1.339

N#C/C=C/C=C/C=C\[N+](=O)[O-]:

Bonds of each atom but hydrogen, with their lengths:
N1: C2 1.159
C2: N1 1.159, C3 1.425
C3: C2 1.425, C4 1.346, H12 1.083
C4: C3 1.346, C5 1.442, H13 1.082
C5: C4 1.442, C6 1.350, H14 1.085
C6: C5 1.350, C7 1.445, H15 1.077
C7: C6 1.445, C8 1.341, H16 1.085
C8: C7 1.341, N9 1.449, H17 1.077
N9: C8 1.449, O10 1.225, O11 1.225
O10: N9 1.225
O11: N9 1.225

17
N#C/C=C/C=C/C=C\[N+](=O)[O-]
N 2.955 -4.399 -1.389
C 2.615 -3.292 -1.341
C 2.214 -1.925 -1.294
C 1.143 -1.516 -0.588
C 0.735 -0.134 -0.533
C -0.334 0.283 0.178
C -0.693 1.682 0.202
C -1.689 2.311 0.843
N -2.675 1.677 1.694
O -2.676 0.459 1.821
O -3.463 2.438 2.242
H 2.816 -1.223 -1.857
H 0.559 -2.240 -0.035
H 1.327 0.584 -1.090
H -0.932 -0.420 0.734
H -0.057 2.341 -0.379
H -1.848 3.375 0.793